Bond dissociation enthalpies, computed (isolated molecules, 298.15 K, machine-learned potential, ±1.9 kJ/mol)

CCCNCOC(C)=O:

bond: radicals formed; bond dissociation enthalpy (kJ/mol)
- C-H: [CH2]CCNCOC(C)=O + [H] (hydrogen atom); 426
- C-O: CCCNC[O] + C[C]=O (acetyl radical); 421
- C-H: C[CH]CNCOC(C)=O + [H] (hydrogen atom); 414
- N-H: CCC[N]COC(C)=O + [H] (hydrogen atom); 412
- C-H: [CH2]C(=O)OCNCCC + [H] (hydrogen atom); 412
- C-H: CCCN[CH]OC(C)=O + [H] (hydrogen atom); 409
- C-H: CC[CH]NCOC(C)=O + [H] (hydrogen atom); 391
- C-C: CCCNCO[C]=O + [CH3] (methyl radical); 388
- C-C: [CH3] (methyl radical) + [CH2]CNCOC(C)=O; 375
- C-N: CCC[NH] + [CH2]OC(C)=O; 368
- C-O: [CH2]NCCC + CC([O])=O; 365
- C-N: [CH2]CC + CC(=O)OC[NH]; 364
- C-C: [CH2]C (ethyl radical) + [CH2]NCOC(C)=O; 344

CCCNCSC:

- C-H: [CH2]CCNCSC + [H] (hydrogen atom); 421
- C-H: C[CH]CNCSC + [H] (hydrogen atom); 413
- N-H: CCC[N]CSC + [H] (hydrogen atom); 395
- C-H: [CH2]SCNCCC + [H] (hydrogen atom); 391
- C-H: CC[CH]NCSC + [H] (hydrogen atom); 388
- C-H: CCCN[CH]SC + [H] (hydrogen atom); 378
- C-C: [CH3] (methyl radical) + [CH2]CNCSC; 374
- C-N: [CH2]CC + CSC[NH]; 349
- C-C: [CH2]C (ethyl radical) + [CH2]NCSC; 344
- C-N: CCC[NH] + [CH2]SC; 319
- C-S: CCCNC[S] + [CH3] (methyl radical); 306
- C-S: [CH2]NCCC + C[S]; 280